**Conformers of C=C[C@@H]1CCC[C@@](CO)([C@@H](C)CF)[C@H](C(F)F)O1 (calculated, isolated molecules, atoms numbered as in the SMILES, hydrogens last, from a machine-learned potential, ±0.1 kcal/mol)**

conformer: shape | ΔE (kcal/mol)
1: C1-C2-C3-C4 126°; C6-C7-C8-O9 165°; C7-C8-O9-H31 98°; C6-C7-C10-C11 -72°; C7-C10-C12-F13 170° | 0.00
2: C1-C2-C3-C4 125°; C6-C7-C8-O9 175°; C7-C8-O9-H31 -67°; C6-C7-C10-C11 -68°; C7-C10-C12-F13 172° | 0.16
3: C1-C2-C3-C4 124°; C6-C7-C8-O9 154°; C7-C8-O9-H31 82°; C6-C7-C10-C11 -54°; C7-C10-C12-F13 -62° | 2.79
4: C1-C2-C3-C4 -9°; C6-C7-C8-O9 -76°; C7-C8-O9-H31 38°; C6-C7-C10-C11 162°; C7-C10-C12-F13 165° | 3.86
5: C1-C2-C3-C4 -7°; C6-C7-C8-O9 -52°; C7-C8-O9-H31 -49°; C6-C7-C10-C11 67°; C7-C10-C12-F13 166°; hydrogen bond O9-H···O18 1.97 Å | 4.59